Reaction enthalpies from bond strengths, computed (isolated molecules, 298.15 K, bond dissociation enthalpies in kcal/mol, ±0.5 kcal/mol)

NCCOC(=O)CON=O + CCl -> CCN + O=NOCC(=O)OCCl
Broken: C-C in NCCOC(=O)CON=O 83.4, C-Cl in CCl 83.6
Formed: C-C in CCN 82.5, C-Cl in O=NOCC(=O)OCCl 81.4
ΔH = 167.0 - 163.9 = 3.1 kcal/mol

NCCOC(=O)C[N+](=O)[O-] + S -> O=C(C[N+](=O)[O-])OCS + CN
Broken: C-C in NCCOC(=O)C[N+](=O)[O-] 84.8, S-H in S 90.9
Formed: C-S in O=C(C[N+](=O)[O-])OCS 75.1, C-H in CN 92.7
ΔH = 175.7 - 167.8 = 7.9 kcal/mol

NCOC(=O)CBr + F -> NF + COC(=O)CBr
Broken: N-C in NCOC(=O)CBr 91.1, F-H in F 136.3
Formed: N-F in NF 69.7, C-H in COC(=O)CBr 99.7
ΔH = 227.4 - 169.4 = 58.0 kcal/mol

NCOC(=O)CC=O + Br -> NCBr + O=CCC(=O)O
Broken: C-O in NCOC(=O)CC=O 88.9, Br-H in Br 87.2
Formed: C-Br in NCBr 68.1, O-H in O=CCC(=O)O 111.0
ΔH = 176.1 - 179.1 = -3.0 kcal/mol

NCOC(=O)CCc1ccccc1 + O -> NCOO + O=CCCc1ccccc1
Broken: O-C in NCOC(=O)CCc1ccccc1 101.2, O-H in O 118.6
Formed: O-O in NCOO 45.0, C-H in O=CCCc1ccccc1 89.1
ΔH = 219.8 - 134.1 = 85.7 kcal/mol

NCOC(=O)CS + O -> NO + COC(=O)CS
Broken: N-C in NCOC(=O)CS 90.9, O-H in O 118.6
Formed: N-O in NO 63.6, C-H in COC(=O)CS 99.6
ΔH = 209.5 - 163.2 = 46.3 kcal/mol

NCOC(=O)C[N+](=O)[O-] + [H][H] -> N + COC(=O)C[N+](=O)[O-]
Broken: N-C in NCOC(=O)C[N+](=O)[O-] 92.3, H-H in [H][H] 104.1
Formed: N-H in N 107.2, C-H in COC(=O)C[N+](=O)[O-] 100.5
ΔH = 196.4 - 207.7 = -11.3 kcal/mol

NCOC(=O)Cc1ccccc1 + [H][H] -> COC(=O)Cc1ccccc1 + N
Broken: C-N in NCOC(=O)Cc1ccccc1 90.7, H-H in [H][H] 104.1
Formed: C-H in COC(=O)Cc1ccccc1 99.5, N-H in N 107.2
ΔH = 194.8 - 206.7 = -11.9 kcal/mol